Tautomers, calculated (gas phase, 298.15 K, ±2 kJ/mol)

tautomer A	tautomer B	ΔH (A to B) (kJ/mol)	ΔG (A to B) (kJ/mol)
OC(=CS)Nc1cccc(F)c1	O=C(CS)Nc1cccc(F)c1	-93	-93
OC(C=S)Nc1cccc(F)c1	O=C(CS)Nc1cccc(F)c1	-116	-117
OC(CS)=Nc1cccc(F)c1	O=C(CS)Nc1cccc(F)c1	-50	-51